## Reaction enthalpies from bond strengths, calculated (isolated molecules, 298.15 K, bond dissociation enthalpies in kJ/mol, ±2 kJ/mol)

NCc1cc(C=O)on1 + hydrogen peroxide (OO) → water (O) + NCc1cc(C(=O)O)on1; broken H-C in NCc1cc(C=O)on1 385.8, O-O in hydrogen peroxide (OO) 209.5; formed H-O in water (O) 496.4, C-O in NCc1cc(C(=O)O)on1 458.0; ΔH 595.3 - 954.4 = -359.1 kJ/mol

Nc1cc(-c2ccccc2)no1 + hydrogen bromide (Br) → bromobenzene (Brc1ccccc1) + Nc1ccno1; broken C-C in Nc1cc(-c2ccccc2)no1 512.4, Br-H in hydrogen bromide (Br) 364.7; formed C-Br in bromobenzene (Brc1ccccc1) 343.3, C-H in Nc1ccno1 485.1; ΔH 877.1 - 828.4 = 48.7 kJ/mol